Calculated proton affinities (isolated molecules, 298.15 K, from a machine-learned potential, ±0.02 eV):

CC(=O)C=CC(F)(F)F

ion formed: atom; proton affinity (eV)
- CC(=[OH+])C=CC(F)(F)F: O; 8.197

CC(=O)C=CNC(C)=O

- CC(=O)NC=CC(C)=[OH+]: O; 9.137
- CC(=O)C=CNC(C)=[OH+]: O; 9.110